Bonds broken and formed (calculated, gas phase, 298.15 K, bond dissociation enthalpies in kcal/mol, ±0.5 kcal/mol)

CCC=NCC(=O)O + CCl -> CCC=NCC + O=C(O)Cl: ΔH 0.7 kcal/mol
  broken: C-C in CCC=NCC(=O)O 80.2, C-Cl in CCl 83.6
  formed: C-C in CCC=NCC 79.0, C-Cl in O=C(O)Cl 84.1

NS(=O)(=O)CCF + N -> NCCS(N)(=O)=O + F: ΔH -3.8 kcal/mol
  broken: C-F in NS(=O)(=O)CCF 111.0, N-H in N 107.2
  formed: C-N in NCCS(N)(=O)=O 85.7, F-H in F 136.3